Calculated electron affinities of radicals (gas phase, 298.15 K, ±0.03 eV)

radical: anion; electron affinity (eV)
O[N]C(Cc1cc(Cl)ccn1)c1ccsc1: O[N-]C(Cc1cc(Cl)ccn1)c1ccsc1; 0.924
[O]NC(Cc1cc(Cl)ccn1)c1ccsc1: [O-]NC(Cc1cc(Cl)ccn1)c1ccsc1; 1.067
O[N]C1(B(O)O)CCCCCCO1: O[N-]C1(B(O)O)CCCCCCO1; 1.227
[O]NC(OCOc1ccccc1)c1ccccc1: [O-]NC(OCOc1ccccc1)c1ccccc1; 1.247
[O]B(O)C1(NO)CCCCCCO1: [O-]B(O)C1(NO)CCCCCCO1; 3.320